# Computed vibrations (isolated molecules, harmonic)

## CC[C@@]1(/C=N/O)CC[C@H]2CC[C@H]21, C10H17NO

Harmonic vibrations (cm^-1): 61, 68, 92, 135, 147, 182, 204, 262, 298, 357, 371, 374, 390, 396, 459, 579, 586, 613, 728, 745, 792, 809, 830, 889, 900, 942, 953, 963, 966, 975, 996, 999, 1016, 1047, 1074, 1082, 1095, 1126, 1184, 1189, 1204, 1234, 1238, 1254, 1262, 1272, 1282, 1294, 1303, 1326, 1333, 1351, 1368, 1382, 1418, 1436, 1478, 1490, 1495, 1497, 1506, 1509, 1514, 1697, 3027, 3034, 3038, 3049, 3052, 3066, 3074, 3083, 3085, 3095, 3099, 3109, 3113, 3117, 3118, 3130, 3845
Zero-point energy: 161.8 kcal/mol
Entropy at 298.15 K (vibrations below 60 cm^-1 counted as 60): 451.0 J/(mol K)
Rotational constants (GHz): 1.211, 0.810, 0.629

## CC[C@@]1(/C=N\O)CC[C@@H]2CC[C@@H]21, C10H17NO

Harmonic vibrations (cm^-1): 54, 62, 86, 139, 175, 203, 211, 284, 310, 327, 353, 380, 406, 454, 516, 589, 621, 696, 737, 753, 788, 808, 836, 868, 886, 908, 915, 944, 970, 975, 984, 1000, 1014, 1046, 1065, 1084, 1090, 1136, 1180, 1200, 1209, 1218, 1246, 1252, 1262, 1272, 1290, 1310, 1324, 1336, 1346, 1354, 1361, 1373, 1384, 1417, 1480, 1488, 1494, 1504, 1508, 1513, 1519, 1703, 3030, 3039, 3040, 3050, 3052, 3064, 3088, 3089, 3094, 3101, 3108, 3114, 3117, 3119, 3130, 3151, 3843
Zero-point energy: 162.2 kcal/mol
Entropy at 298.15 K (vibrations below 60 cm^-1 counted as 60): 446.8 J/(mol K)
Rotational constants (GHz): 1.290, 0.893, 0.641